**Calculated geometry and vibrations (gas phase, Å, at the energy minimum)**

**O=C(O)[C@@H]1CCC[C@H](C2CC2)N1, C9H15NO2**

27
C9H15NO2
C -1.699 0.167 0.662
C -3.113 0.317 0.121
H -1.931 1.754 2.079
C -1.272 1.515 1.245
H 1.507 -2.497 -2.581
C 1.496 -2.200 -1.544
H 0.489 2.465 2.045
O -3.170 0.622 -1.185
O -4.095 0.224 0.803
H -1.065 -1.128 -0.777
C 2.700 -1.480 -0.998
H 0.748 -1.035 0.764
H 1.004 1.796 -0.298
C 0.187 1.486 1.674
H -1.411 2.284 0.480
H 3.523 -1.290 -1.668
H -2.248 0.617 -1.500
C 0.615 -0.288 -0.036
N -0.798 -0.213 -0.427
H 1.390 -0.053 -2.063
C 1.066 1.058 0.506
H 2.982 -1.688 0.024
C 1.420 -0.733 -1.222
H 0.986 -2.883 -0.879
H 0.311 0.778 2.499
H 2.112 0.983 0.808
H -1.734 -0.577 1.466

Vibrational wavenumbers, cm⁻¹: 65, 75, 101, 126, 151, 214, 264, 288, 332, 354, 414, 434, 478, 537, 588, 660, 735, 764, 782, 832, 845, 850, 880, 898, 913, 932, 942, 972, 998, 1011, 1051, 1075, 1080, 1117, 1138, 1150, 1156, 1185, 1196, 1204, 1222, 1247, 1253, 1294, 1309, 1315, 1339, 1369, 1376, 1387, 1400, 1417, 1440, 1474, 1481, 1491, 1494, 1502, 1520, 1845, 2925, 3010, 3026, 3033, 3038, 3088, 3092, 3106, 3139, 3147, 3162, 3229, 3242, 3482, 3591
Zero-point energy: 149.1 kcal/mol
Entropy at 298.15 K (vibrations below 60 cm^-1 counted as 60): 436.4 J/(mol K)
Rotational constants (GHz): 1.630, 0.567, 0.461

**O=C(O)[C@@H]1CCC[C@H](Cl)N1, C6H10ClNO2**

20
C6H10ClNO2
H 2.832 0.953 -0.221
H 1.615 -0.147 1.593
C 1.880 0.477 -0.455
H -3.905 -0.769 -0.015
C -2.083 -1.004 0.296
C -0.603 0.823 -0.696
C 0.749 1.502 -0.501
O -2.209 -2.172 0.549
C -0.781 -0.244 0.376
H 1.976 -0.025 -1.418
H -0.646 0.341 -1.674
H -1.412 1.548 -0.637
H -0.810 0.266 1.357
H 0.733 2.070 0.434
N 0.308 -1.203 0.290
H 0.932 2.218 -1.302
Cl 2.835 -1.845 0.581
C 1.575 -0.581 0.586
O -3.118 -0.211 -0.038
H 0.131 -1.996 0.894

Vibrational wavenumbers, cm⁻¹: 43, 124, 142, 146, 266, 278, 333, 345, 408, 467, 516, 527, 585, 644, 726, 797, 805, 851, 888, 906, 957, 973, 1037, 1078, 1117, 1158, 1167, 1176, 1202, 1236, 1282, 1297, 1313, 1339, 1364, 1372, 1383, 1404, 1413, 1475, 1489, 1491, 1502, 1820, 2903, 2987, 3028, 3056, 3059, 3093, 3116, 3122, 3537, 3769
Zero-point energy: 103.7 kcal/mol
Entropy at 298.15 K (vibrations below 60 cm^-1 counted as 60): 401.8 J/(mol K)
Rotational constants (GHz): 1.938, 0.713, 0.538

**O=C(O)[C@@H]1CCC[C@@H]([N+](=O)[O-])N1, C6H10N2O4**

22
C6H10N2O4
C 0.335 -0.850 1.109
H -1.821 1.678 -0.888
H 1.210 -1.382 1.475
H -0.933 -0.240 -1.905
H -1.793 0.923 1.405
H -0.838 2.403 1.302
C -0.917 1.226 -0.485
C 0.326 0.593 1.602
N -0.807 -0.110 -0.912
C 0.336 -0.854 -0.414
C -0.864 1.352 1.028
H 0.289 0.624 2.690
H 1.256 1.085 1.303
O 1.160 -3.072 -0.427
O 0.930 1.675 -1.939
O 0.230 3.302 -0.691
O -0.408 -2.560 -1.945
H 1.287 -0.423 -0.759
C 0.286 -2.236 -1.018
H -0.556 -1.373 1.465
N 0.194 2.150 -1.090
H 1.100 -3.908 -0.906

Vibrational wavenumbers, cm⁻¹: 35, 51, 86, 127, 186, 232, 305, 323, 352, 411, 445, 474, 521, 551, 575, 600, 653, 700, 733, 790, 836, 857, 875, 918, 955, 962, 1058, 1082, 1111, 1121, 1181, 1184, 1234, 1251, 1298, 1321, 1327, 1347, 1374, 1385, 1393, 1398, 1409, 1426, 1482, 1493, 1505, 1522, 1605, 1821, 2972, 3030, 3050, 3067, 3097, 3110, 3124, 3139, 3581, 3772
Zero-point energy: 111.3 kcal/mol
Entropy at 298.15 K (vibrations below 60 cm^-1 counted as 60): 430.7 J/(mol K)
Rotational constants (GHz): 1.684, 0.649, 0.552

**O=C[C@@H]1CCC[C@@H](Br)N1, C6H10BrNO**

19
C6H10BrNO
C -0.210 1.016 0.807
O 3.103 -0.214 1.098
H -1.384 1.244 -0.979
C -0.313 -1.375 -0.823
H -0.068 2.091 0.921
H 1.142 0.916 -0.847
C -1.594 -0.774 -0.279
H -1.794 -1.290 0.664
H -0.366 -2.449 -0.946
N 0.800 -1.013 -0.067
H -2.347 1.093 0.484
Br -0.153 -0.787 -2.797
H 2.428 1.678 1.232
C -1.457 0.723 -0.023
H -0.309 0.579 1.803
C 2.277 0.640 0.887
H 1.654 -1.500 -0.296
H -2.415 -0.982 -0.961
C 1.005 0.403 0.122

Vibrational wavenumbers, cm⁻¹: 73, 115, 150, 191, 252, 277, 330, 389, 444, 469, 529, 632, 716, 730, 802, 859, 880, 942, 960, 987, 1074, 1085, 1101, 1125, 1167, 1199, 1226, 1272, 1292, 1320, 1363, 1375, 1386, 1394, 1404, 1433, 1476, 1488, 1501, 1508, 1782, 2921, 2942, 3034, 3038, 3051, 3091, 3103, 3121, 3160, 3574
Zero-point energy: 99.7 kcal/mol
Entropy at 298.15 K (vibrations below 60 cm^-1 counted as 60): 394.7 J/(mol K)
Rotational constants (GHz): 1.747, 0.742, 0.602